## Computed torsional energies (isolated molecules, the rest relaxed at each angle, atoms numbered as in the SMILES, hydrogens last, from a machine-learned potential, ±0.1 kcal/mol)

### COc1ccc(-c2ccon2)cc1

| C1-O2-C3-C4 angle (degrees) | energy (kcal/mol) |
| --- | --- |
| 0 | 0.0 |
| 30 | 1.2 |
| 60 | 3.0 |
| 90 | 3.4 |
| 120 | 3.0 |
| 150 | 1.2 |
| 180 | 0.0 |
| 210 | 1.2 |
| 240 | 3.0 |
| 270 | 3.4 |
| 300 | 3.0 |
| 330 | 1.2 |

### CC(=O)c1cnc[nH]1

| C1-C2-C4-C5 angle (degrees) | energy (kcal/mol) |
| --- | --- |
| 0 | 0.0 |
| 30 | 1.5 |
| 60 | 6.1 |
| 90 | 12.2 |
| 120 | 9.2 |
| 150 | 5.9 |
| 180 | 4.7 |
| 210 | 5.9 |
| 240 | 9.2 |
| 270 | 12.2 |
| 300 | 6.1 |
| 330 | 1.5 |

### CC(C)c1cccc(CCl)c1

| C7-C8-C9-Cl10 angle (degrees) | energy (kcal/mol) |
| --- | --- |
| 0 | 1.3 |
| 30 | 1.0 |
| 60 | 0.3 |
| 90 | 0.0 |
| 120 | 0.2 |
| 150 | 0.7 |
| 180 | 1.0 |
| 210 | 0.7 |
| 240 | 0.2 |
| 270 | 0.0 |
| 300 | 0.3 |
| 330 | 1.0 |